Geometry and vibrations, computed (gas phase, Å, at the energy minimum)

CP(C)c1cc(CN)cnc1C(=O)Oc1ccc2nnncc2c1, C16H16N5O2P

Frequencies (harmonic, cm-1): 13, 17, 25, 40, 55, 72, 92, 110, 129, 141, 155, 162, 172, 196, 214, 242, 261, 280, 285, 289, 305, 322, 366, 381, 400, 406, 436, 453, 472, 497, 528, 545, 551, 570, 643, 657, 674, 680, 698, 721, 725, 762, 801, 804, 818, 833, 839, 852, 859, 871, 885, 889, 911, 925, 939, 962, 963, 969, 970, 995, 998, 1005, 1073, 1080, 1131, 1143, 1181, 1186, 1198, 1225, 1241, 1258, 1282, 1298, 1311, 1313, 1318, 1328, 1333, 1371, 1412, 1431, 1438, 1442, 1458, 1467, 1469, 1486, 1487, 1512, 1514, 1585, 1591, 1626, 1631, 1662, 1663, 1791, 3000, 3028, 3032, 3060, 3113, 3115, 3126, 3158, 3160, 3166, 3206, 3217, 3220, 3227, 3507, 3597
Zero-point energy: 191.1 kcal/mol
Entropy at 298.15 K (vibrations below 60 cm^-1 counted as 60): 652.3 J/(mol K)
Rotational constants (GHz): 0.528, 0.095, 0.083

40
C16H16N5O2P
C 1.188 3.534 -1.973
P 0.411 1.888 -1.727
C -1.323 2.352 -2.120
C 0.324 1.818 0.114
C 0.664 2.905 0.920
C 0.655 2.794 2.306
C 1.039 3.952 3.188
N 0.536 5.211 2.646
C 0.303 1.564 2.853
N 0.003 0.493 2.123
C 0.013 0.627 0.796
C -0.365 -0.594 0.024
O -0.959 -0.577 -1.020
O 0.057 -1.718 0.652
C -0.207 -2.958 0.103
C -0.561 -3.944 1.051
C -0.775 -5.238 0.658
C -0.638 -5.567 -0.707
N -0.851 -6.862 -1.097
N -0.731 -7.202 -2.331
N -0.392 -6.292 -3.300
C -0.183 -5.046 -2.962
C -0.287 -4.580 -1.634
C -0.061 -3.248 -1.229
H 0.626 4.358 -1.533
H 2.205 3.538 -1.585
H 1.243 3.695 -3.050
H -1.374 2.615 -3.177
H -1.974 1.500 -1.941
H -1.653 3.204 -1.526
H 0.929 3.859 0.490
H 0.706 3.740 4.210
H 2.128 4.021 3.220
H -0.471 5.252 2.733
H 0.910 5.991 3.169
H 0.269 1.432 3.929
H -0.650 -3.642 2.085
H -1.044 -6.015 1.359
H 0.079 -4.371 -3.769
H 0.211 -2.492 -1.948

NN[C@@H]1CCCC[C@@H](Br)C1, C7H15BrN2

Frequencies (harmonic, cm-1): 58, 75, 153, 166, 217, 236, 271, 301, 323, 336, 388, 448, 482, 494, 556, 726, 778, 797, 853, 865, 873, 933, 939, 967, 980, 1032, 1061, 1083, 1113, 1146, 1150, 1177, 1204, 1220, 1245, 1257, 1277, 1296, 1318, 1333, 1347, 1374, 1382, 1391, 1400, 1408, 1411, 1485, 1492, 1495, 1508, 1508, 1520, 1683, 2924, 3021, 3022, 3029, 3035, 3052, 3068, 3075, 3078, 3091, 3100, 3112, 3431, 3521, 3569
Zero-point energy: 141.0 kcal/mol
Entropy at 298.15 K (vibrations below 60 cm^-1 counted as 60): 428.4 J/(mol K)
Rotational constants (GHz): 1.123, 0.640, 0.433

25
C7H15BrN2
N -2.422 -0.855 2.177
N -1.375 -1.229 1.288
C -1.171 -0.327 0.155
C -0.425 -1.118 -0.920
C 0.376 -0.291 -1.924
C 1.783 0.039 -1.431
C 1.886 1.068 -0.306
C 1.012 0.772 0.902
Br 1.547 2.010 2.336
C -0.476 0.945 0.636
H -2.034 -0.242 2.880
H -3.144 -0.337 1.683
H -1.614 -2.148 0.941
H -2.143 -0.013 -0.259
H -1.155 -1.737 -1.445
H 0.259 -1.809 -0.418
H 0.469 -0.864 -2.847
H -0.163 0.624 -2.187
H 2.379 0.411 -2.266
H 2.256 -0.892 -1.107
H 2.926 1.130 0.011
H 1.611 2.058 -0.681
H 1.214 -0.209 1.326
H -0.982 1.267 1.545
H -0.614 1.748 -0.091